## Computed bonds broken and formed (isolated molecules, 298.15 K, bond dissociation enthalpies in kJ/mol, ±2 kJ/mol)

O=C(O)C1CC(=O)N(F)C1 + S (hydrogen sulfide) -> O=C(O)S + O=C1CCCN1F
Broken: C-C in O=C(O)C1CC(=O)N(F)C1 377.0, S-H in S (hydrogen sulfide) 380.5
Formed: C-S in O=C(O)S 326.6, C-H in O=C1CCCN1F 415.9
ΔH = 757.5 - 742.5 = 15.0 kJ/mol